Conformers (computed, gas phase, atoms numbered as in the SMILES, hydrogens last, machine-learned potential, ±0.1 kcal/mol):

C[S@](=O)[C@@H]1C=C[C@H](C(C)(C)C)C=C1:

conformer: shape | relative energy (kcal/mol)
- 1: C1-S2-C4-C5 58°; C6-C7-C8-C9 57° | 0.00
- 2: C1-S2-C4-C5 -64°; C6-C7-C8-C9 -64° | 0.28
- 3: C1-S2-C4-C5 -175°; C6-C7-C8-C9 60° | 1.46

C[S@](=O)[C@@H]1C=C[C@@H](C(C)(C)C)C=C1:

- 1: C1-S2-C4-C5 58°; C6-C7-C8-C9 -176° | 0.00
- 2: C1-S2-C4-C5 -66°; C6-C7-C8-C9 62° | 1.56
- 3: C1-S2-C4-C5 -179°; C6-C7-C8-C9 61° | 2.48

C(=C/c1ccccc1)/C=N/Cc1ccccc1:

- 1: C1-C2-C3-C4 43°; C2-C1-C9-N10 -174°; C9-N10-C11-C12 -117°; N10-C11-C12-C13 -57° | 0.00
- 2: C1-C2-C3-C4 -140°; C2-C1-C9-N10 -174°; C9-N10-C11-C12 -123°; N10-C11-C12-C13 146° | 0.01
- 3: C1-C2-C3-C4 -142°; C2-C1-C9-N10 -173°; C9-N10-C11-C12 -123°; N10-C11-C12-C13 169° | 0.11
- 4: C1-C2-C3-C4 -143°; C2-C1-C9-N10 -170°; C9-N10-C11-C12 -116°; N10-C11-C12-C13 -23° | 0.12
- 5: C1-C2-C3-C4 -45°; C2-C1-C9-N10 177°; C9-N10-C11-C12 -113°; N10-C11-C12-C13 -83° | 0.27

C(=C/c1ccccc1)/C=N\Cc1ccccc1:

- 1: C1-C2-C3-C4 -145°; C2-C1-C9-N10 -165°; C9-N10-C11-C12 -87°; N10-C11-C12-C13 -34° | 0.00
- 2: C1-C2-C3-C4 142°; C2-C1-C9-N10 166°; C9-N10-C11-C12 -74°; N10-C11-C12-C13 -47° | 0.35
- 3: C1-C2-C3-C4 -143°; C2-C1-C9-N10 -166°; C9-N10-C11-C12 73°; N10-C11-C12-C13 -142° | 0.36
- 4: C1-C2-C3-C4 -30°; C2-C1-C9-N10 -62°; C9-N10-C11-C12 121°; N10-C11-C12-C13 -150° | 0.38
- 5: C1-C2-C3-C4 -143°; C2-C1-C9-N10 -166°; C9-N10-C11-C12 70°; N10-C11-C12-C13 -148° | 0.39

CO[C@H]1CC[C@H]1C(N)=O:

- 1: C1-O2-C3-C4 71°; C5-C6-C7-N8 153°; C6-C7-N8-H19 -28°; hydrogen bond N8-H···O2 2.04 Å | 0.00
- 2: C1-O2-C3-C4 80°; C5-C6-C7-N8 81°; C6-C7-N8-H19 12°; hydrogen bond N8-H···O2 1.95 Å | 1.79
- 3: C1-O2-C3-C4 175°; C5-C6-C7-N8 11°; C6-C7-N8-H19 169° | 2.13
- 4: C1-O2-C3-C4 -25°; C5-C6-C7-N8 178°; C6-C7-N8-H19 -21° | 2.54
- 5: C1-O2-C3-C4 164°; C5-C6-C7-N8 -12°; C6-C7-N8-H19 176° | 3.01

CN([C@H]1OCS[C@H](NCc2nnn[nH]2)[C@H]1C(F)(F)F)[Si](C)(C)C:

- 1: C1-N2-C3-O4 -92°; S6-C7-N8-C9 68°; C7-N8-C9-C10 158°; N8-C9-C10-N11 158°; C7-C15-C16-F17 -79°; N2 on C3 axial; N8 on C7 equatorial; C16 on C15 equatorial | 0.00
- 2: C1-N2-C3-O4 167°; S6-C7-N8-C9 70°; C7-N8-C9-C10 -176°; N8-C9-C10-N11 -144°; C7-C15-C16-F17 -40°; N2 on C3 equatorial; N8 on C7 axial; C16 on C15 axial | 1.17
- 3: C1-N2-C3-O4 -45°; S6-C7-N8-C9 70°; C7-N8-C9-C10 -173°; N8-C9-C10-N11 -150°; C7-C15-C16-F17 87°; N2 on C3 equatorial; N8 on C7 axial; C16 on C15 axial | 1.85
- 4: C1-N2-C3-O4 -88°; S6-C7-N8-C9 -74°; C7-N8-C9-C10 156°; N8-C9-C10-N11 151°; C7-C15-C16-F17 172°; N2 on C3 axial; N8 on C7 equatorial; C16 on C15 equatorial | 1.85
- 5: C1-N2-C3-O4 166°; S6-C7-N8-C9 60°; C7-N8-C9-C10 -92°; N8-C9-C10-N11 -44°; C7-C15-C16-F17 -156°; N2 on C3 equatorial; N8 on C7 axial; C16 on C15 axial | 2.71